Heats of reaction (computed, isolated molecules, 298.15 K, machine-learned potential, ±2 kJ/mol)

reaction	type	heat of reaction (kJ/mol)	Gibbs energy of reaction (kJ/mol)	log10 K
CC(=O)CSCC(N)=O + O → CC(=O)CSCC(=O)O + N	hydrolysis of the C(=O)-N bond	9	12	-2.1
CC(=O)CSCC(N)=O + O → CC(O)(O)CSCC(N)=O	hydration of the carbonyl group	-35	17	-3.0
CC(=O)CSCCC#N + [H][H] → CC(O)CSCCC#N	hydrogenation of the C=O bond	-62	-21	3.7
CC(=O)CSCCC#N + O → CC(=O)CSCCC(N)=O	addition of water to the C≡N bond	-81	-31	5.5
CC(=O)CSCCN + C#N → CC(O)(C#N)CSCCN	addition of hydrogen cyanide to the carbonyl group	-47	5	-0.8
CC(=O)CSCCN + C → CC=O + CCSCCN	exchange of groups with methane	42	31	-5.4
CC(=O)CSCO + OO → CC(=O)CS(=O)CO + O	oxidation of the sulfur atom with hydrogen peroxide	-210	-206	36.0
CC(=O)CSCO + C → CC + O=CCSCO	exchange of groups with methane	45	43	-7.5